**Heats of reaction (computed, isolated molecules, 298.15 K, machine-learned potential, ±0.6 kcal/mol)**

reaction: heat of reaction (kcal/mol)
Nc1cc(Cl)c(C=O)[nH]1 + Cl ⇌ Nc1ccc(C=O)[nH]1 + ClCl: 26.9
COC(O)c1ccc(N)[nH]1 ⇌ Nc1ccc(C=O)[nH]1 + CO: 3.7
NC1CCNC1Cl + Cl ⇌ NC1CCNC1 + ClCl: 38.2
NC1CNC(Cl)C1 + Cl ⇌ NC1CCNC1 + ClCl: 37.1
CSC(Cl)OC(=O)NCN + Cl ⇌ CSCOC(=O)NCN + ClCl: 28.9
CSCO + NCNC(=O)O ⇌ CSCOC(=O)NCN + O: -0.6
N#CCC(O)C(Cl)C#N + Cl ⇌ N#CCC(O)CC#N + ClCl: 22.9
N#CC=CCC#N + O ⇌ N#CCC(O)CC#N: -11.7